Computed geometry (gas phase, Å, at the energy minimum)

**O=[N+]([O-])[C@]12CCCC[C@H]1[C@H](Nc1ccccc1)CC2, C15H20N2O2**

Rotational constants (GHz): 0.833, 0.227, 0.204

39
C15H20N2O2
O 0.480 -2.827 0.102
N -0.469 -2.248 0.616
O -0.850 -2.432 1.757
C -1.288 -1.315 -0.290
C -2.215 -2.269 -1.045
C -2.911 -1.590 -2.218
C -1.895 -0.918 -3.131
C -1.089 0.112 -2.353
C -0.331 -0.513 -1.179
C 0.202 0.579 -0.248
N 1.265 0.046 0.582
C 2.101 0.898 1.295
C 1.835 2.262 1.446
C 2.692 3.064 2.197
C 3.822 2.533 2.799
C 4.093 1.174 2.644
C 3.245 0.365 1.908
C -1.022 0.955 0.618
C -1.985 -0.250 0.554
H -1.612 -3.096 -1.426
H -2.940 -2.686 -0.344
H -3.624 -0.844 -1.859
H -3.489 -2.336 -2.765
H -2.397 -0.442 -3.973
H -1.221 -1.674 -3.545
H -1.765 0.889 -1.984
H -0.365 0.610 -2.999
H 0.462 -1.151 -1.568
H 0.558 1.436 -0.832
H 1.735 -0.760 0.202
H 0.965 2.706 0.986
H 2.467 4.116 2.303
H 4.483 3.160 3.379
H 4.969 0.740 3.104
H 3.453 -0.692 1.803
H -0.702 1.159 1.637
H -1.502 1.858 0.239
H -2.241 -0.643 1.533
H -2.914 0.024 0.057

**O=[N+]([O-])[C@]12CCCC[C@H]1[C@@H](Nc1ccccc1)CC2, C15H20N2O2**

Rotational constants (GHz): 0.685, 0.244, 0.227

39
C15H20N2O2
O -1.473 -3.319 -1.908
N -1.412 -2.154 -1.549
O -1.753 -1.202 -2.235
C -0.952 -1.890 -0.106
C -2.187 -2.185 0.743
C -2.014 -1.712 2.182
C -1.589 -0.249 2.230
C -0.288 -0.047 1.464
C -0.429 -0.461 -0.000
C 0.937 -0.568 -0.710
N 1.882 0.498 -0.475
C 1.559 1.814 -0.803
C 2.263 2.860 -0.191
C 1.998 4.180 -0.518
C 1.025 4.493 -1.464
C 0.325 3.460 -2.074
C 0.580 2.130 -1.751
C 1.497 -1.923 -0.245
C 0.275 -2.764 0.174
H -2.401 -3.254 0.700
H -3.037 -1.661 0.299
H -1.265 -2.323 2.693
H -2.952 -1.859 2.717
H -2.372 0.372 1.785
H -1.472 0.076 3.264
H 0.505 -0.627 1.950
H 0.021 0.999 1.499
H -1.101 0.234 -0.500
H 0.752 -0.617 -1.785
H 2.356 0.422 0.411
H 3.025 2.625 0.542
H 2.553 4.968 -0.029
H 0.816 5.522 -1.717
H -0.435 3.682 -2.809
H 0.017 1.348 -2.240
H 2.080 -2.397 -1.031
H 2.169 -1.772 0.602
H 0.302 -2.985 1.239
H 0.196 -3.711 -0.352

**O=[N+]([O-])[C@]12CCCC[C@@H]1[C@@H](Nc1ccccc1)CC2, C15H20N2O2**

Rotational constants (GHz): 0.890, 0.203, 0.185

39
C15H20N2O2
O 1.383 -0.349 -3.872
N 1.300 -0.272 -2.656
O 2.010 -0.890 -1.876
C 0.187 0.618 -2.100
C 0.228 1.928 -2.865
C 1.516 2.684 -2.526
C 1.684 2.906 -1.021
C 1.619 1.597 -0.228
C 0.342 0.864 -0.603
C -0.044 -0.444 0.094
N -0.793 -0.133 1.303
C -0.940 -1.102 2.296
C -1.349 -0.707 3.577
C -1.542 -1.643 4.579
C -1.339 -2.999 4.329
C -0.934 -3.395 3.063
C -0.732 -2.461 2.049
C -0.905 -1.201 -0.956
C -1.076 -0.239 -2.146
H 0.145 1.750 -3.935
H -0.641 2.510 -2.550
H 2.372 2.121 -2.909
H 1.521 3.643 -3.044
H 2.629 3.415 -0.828
H 0.889 3.572 -0.671
H 2.486 0.974 -0.444
H 1.632 1.807 0.844
H -0.492 1.550 -0.400
H 0.849 -1.025 0.336
H -0.569 0.772 1.686
H -1.519 0.344 3.776
H -1.855 -1.313 5.559
H -1.492 -3.729 5.110
H -0.767 -4.442 2.851
H -0.414 -2.798 1.074
H -0.389 -2.104 -1.280
H -1.861 -1.495 -0.529
H -1.925 0.427 -1.987
H -1.210 -0.740 -3.103

**C1=C[C@H](c2cccs2)OOC1, C8H8O2S**

Rotational constants (GHz): 2.576, 0.608, 0.571

19
C8H8O2S
C -1.410 -2.125 0.287
C -1.344 -0.797 0.311
C -0.088 -0.106 0.767
C 0.345 0.979 -0.163
C 0.623 2.279 0.157
C 0.995 3.056 -0.973
C 0.996 2.322 -2.125
S 0.543 0.696 -1.847
O 0.996 -1.037 0.804
O 0.559 -2.137 1.649
C -0.277 -2.936 0.832
H -2.280 -2.641 -0.097
H -2.163 -0.174 -0.022
H -0.220 0.331 1.762
H 0.562 2.658 1.166
H 1.249 4.103 -0.933
H 1.247 2.649 -3.119
H 0.308 -3.408 0.037
H -0.641 -3.713 1.506

**CC(=O)C1CCOCC1, C7H12O2**

Rotational constants (GHz): 3.261, 1.098, 0.889

21
C7H12O2
C -0.576 2.743 -0.378
C 0.467 1.778 0.131
O 1.405 2.159 0.795
C 0.276 0.313 -0.215
C -1.062 -0.215 0.316
C -1.185 -1.701 0.021
O -0.108 -2.434 0.565
C 1.127 -2.018 0.006
C 1.411 -0.557 0.304
H -1.492 2.627 0.202
H -0.823 2.541 -1.420
H -0.214 3.760 -0.266
H 0.243 0.250 -1.311
H -1.903 0.313 -0.137
H -1.110 -0.061 1.397
H -2.090 -2.113 0.462
H -1.227 -1.859 -1.065
H 1.108 -2.187 -1.080
H 1.887 -2.664 0.438
H 2.359 -0.258 -0.146
H 1.509 -0.418 1.381